# Conformers of CC(C)(C)/C=C(\O)CCC(=O)O, computed (gas phase, atoms numbered as in the SMILES, hydrogens last, machine-learned potential, ±0.004 eV)

| conformer | shape | energy above the lowest (eV) |
| --- | --- | --- |
| 1 | C1-C2-C5-C6 61°; C5-C6-O7-H23 -175°; C5-C6-C8-C9 111°; C6-C8-C9-C10 78°; C8-C9-C10-O11 -10°; hydrogen bond O7-H···O11 1.85 Å | 0.000 |
| 2 | C1-C2-C5-C6 128°; C5-C6-O7-H23 -174°; C5-C6-C8-C9 110°; C6-C8-C9-C10 79°; C8-C9-C10-O11 -10°; hydrogen bond O7-H···O11 1.85 Å | 0.061 |
| 3 | C1-C2-C5-C6 121°; C5-C6-O7-H23 -174°; C5-C6-C8-C9 109°; C6-C8-C9-C10 77°; C8-C9-C10-O11 -6°; hydrogen bond O7-H···O11 1.87 Å | 0.062 |
| 4 | C1-C2-C5-C6 0°; C5-C6-O7-H23 2°; C5-C6-C8-C9 -109°; C6-C8-C9-C10 74°; C8-C9-C10-O11 26° | 0.134 |
| 5 | C1-C2-C5-C6 -2°; C5-C6-O7-H23 -3°; C5-C6-C8-C9 108°; C6-C8-C9-C10 -61°; C8-C9-C10-O11 119° | 0.146 |